Bonds broken and formed, calculated (isolated molecules, 298.15 K, bond dissociation enthalpies in kcal/mol, machine-learned potential, ±0.5 kcal/mol)

COC(=O)C(O)C(=O)COC(C)=O + chlorine (ClCl) → hydrogen chloride (Cl) + CC(=O)OCC(=O)C(O)C(=O)OCCl
Broken: H-C in COC(=O)C(O)C(=O)COC(C)=O 101.1, Cl-Cl in chlorine (ClCl) 57.8
Formed: H-Cl in hydrogen chloride (Cl) 103.0, C-Cl in CC(=O)OCC(=O)C(O)C(=O)OCCl 81.5
ΔH = 158.9 - 184.5 = -25.6 kcal/mol

N#CCOCCCl + hydrogen peroxide (OO) → OCCl + N#CCOCO
Broken: C-C in N#CCOCCCl 86.2, O-O in hydrogen peroxide (OO) 50.1
Formed: C-O in OCCl 94.6, C-O in N#CCOCO 99.4
ΔH = 136.3 - 194.0 = -57.7 kcal/mol

NC(=O)C1CCCC(S)C1 + water (O) → NC(=O)C1CC(S)CCC1O + hydrogen ([H][H])
Broken: C-H in NC(=O)C1CCCC(S)C1 99.9, O-H in water (O) 118.6
Formed: C-O in NC(=O)C1CC(S)CCC1O 98.9, H-H in hydrogen ([H][H]) 104.1
ΔH = 218.5 - 203.0 = 15.5 kcal/mol

Nc1ccc(Br)cn1 + hydrogen peroxide (OO) → hydroxylamine (NO) + Oc1ccc(Br)cn1
Broken: N-C in Nc1ccc(Br)cn1 105.7, O-O in hydrogen peroxide (OO) 50.1
Formed: N-O in hydroxylamine (NO) 63.6, C-O in Oc1ccc(Br)cn1 115.2
ΔH = 155.8 - 178.8 = -23.0 kcal/mol

OCCc1cc(-c2ccco2)on1 + chlorine (ClCl) → hydrogen chloride (Cl) + OC(Cl)Cc1cc(-c2ccco2)on1
Broken: H-C in OCCc1cc(-c2ccco2)on1 95.1, Cl-Cl in chlorine (ClCl) 57.8
Formed: H-Cl in hydrogen chloride (Cl) 103.0, C-Cl in OC(Cl)Cc1cc(-c2ccco2)on1 83.8
ΔH = 152.9 - 186.8 = -33.9 kcal/mol

C=C=CCC1CC1 + chlorine (ClCl) → hydrogen chloride (Cl) + C=C=CC(Cl)C1CC1
Broken: H-C in C=C=CCC1CC1 84.9, Cl-Cl in chlorine (ClCl) 57.8
Formed: H-Cl in hydrogen chloride (Cl) 103.0, C-Cl in C=C=CC(Cl)C1CC1 70.4
ΔH = 142.7 - 173.4 = -30.7 kcal/mol